Deprotonation enthalpies, calculated (isolated molecules, 298.15 K, from a machine-learned potential, ±0.02 eV)

CC(=O)Oc1csc(S)n1

| ion formed | atom | deprotonation enthalpy (eV) |
| --- | --- | --- |
| CC(=O)Oc1csc([S-])n1 | S | 14.024 |
| [CH2-]C(=O)Oc1csc(S)n1 | C | 15.530 |

CC(=O)Oc1nc(C(C)(C)C)cs1

| ion formed | atom | deprotonation enthalpy (eV) |
| --- | --- | --- |
| [CH2-]C(=O)Oc1nc(C(C)(C)C)cs1 | C | 15.250 |

CC(=O)Oc1nc(C(C)=O)cs1

| ion formed | atom | deprotonation enthalpy (eV) |
| --- | --- | --- |
| [CH2-]C(=O)c1csc(OC(C)=O)n1 | C | 15.483 |